Proton affinities, computed (gas phase, 298.15 K, ±1.9 kJ/mol):

CC(C)CC=NCC=O

ion formed: atom | proton affinity (kJ/mol)
CC(C)CC=[NH+]CC=O: N | 939.7

CP(C)C(=N)CCF

CP(C)C(=[NH2+])CCF: N | 949.8
C[PH+](C)C(=N)CCF: P | 949.5

C=C(C)S

C=C(C)[SH2+]: S | 774.7